Computed geometry (gas phase, Å, at the energy minimum)

**c1ccc(/N=N/[C@@H]2[C@H]3CCCC[C@H]3C[C@@H]3OCC[C@@H]23)cc1, C18H24N2O**

Rotational constants (GHz): 0.477, 0.172, 0.142

45
c1ccc(/N=N/[C@@H]2[C@H]3CCCC[C@H]3C[C@@H]3OCC[C@@H]23)cc1
C 2.88 -3.60 4.09
C 1.82 -3.85 3.21
C 1.38 -2.86 2.35
C 2.01 -1.61 2.36
N 1.64 -0.51 1.52
N 0.73 -0.77 0.72
C 0.37 0.38 -0.12
C -1.14 0.67 0.05
C -1.40 2.15 0.36
C -2.88 2.40 0.63
C -3.73 1.94 -0.55
C -3.47 0.48 -0.88
C -1.99 0.19 -1.14
C -1.52 0.76 -2.49
C -0.02 1.00 -2.49
O 0.58 0.76 -3.75
C 1.98 0.65 -3.50
C 2.15 0.17 -2.04
C 0.70 0.04 -1.56
C 3.07 -1.36 3.24
C 3.50 -2.36 4.10
H 3.21 -4.38 4.76
H 1.34 -4.82 3.21
H 0.57 -3.03 1.66
H 0.96 1.24 0.20
H -1.47 0.10 0.93
H -0.80 2.44 1.22
H -1.07 2.77 -0.48
H -3.05 3.45 0.84
H -3.17 1.84 1.53
H -3.51 2.57 -1.41
H -4.79 2.08 -0.32
H -4.05 0.17 -1.75
H -3.80 -0.14 -0.04
H -1.87 -0.90 -1.19
H -2.05 1.68 -2.74
H -1.75 0.04 -3.28
H 0.21 2.02 -2.17
H 2.39 -0.05 -4.23
H 2.46 1.62 -3.64
H 2.68 0.91 -1.44
H 2.70 -0.77 -1.97
H 0.33 -0.97 -1.78
H 3.53 -0.39 3.22
H 4.32 -2.17 4.78

**c1ccc(/N=N/[C@@H]2C[C@H]3CCC[C@H]4CCO[C@]43C2)cc1, C17H22N2O**

Rotational constants (GHz): 0.925, 0.142, 0.135

42
c1ccc(/N=N/[C@@H]2C[C@H]3CCC[C@H]4CCO[C@]43C2)cc1
C -0.14 -5.06 4.15
C 0.59 -4.69 3.02
C 0.27 -3.53 2.33
C -0.79 -2.74 2.78
N -1.21 -1.52 2.15
N -0.56 -1.21 1.14
C -1.02 0.03 0.52
C -1.36 -0.24 -0.96
C -0.16 0.30 -1.72
C -0.25 0.56 -3.21
C 1.08 1.15 -3.68
C 1.41 2.44 -2.93
C 1.43 2.29 -1.40
C 1.22 3.65 -0.73
C -0.31 3.81 -0.79
O -0.85 2.52 -1.11
C 0.19 1.55 -0.93
C 0.15 1.04 0.51
C -1.52 -3.11 3.90
C -1.19 -4.27 4.59
H 0.12 -5.97 4.68
H 1.41 -5.31 2.68
H 0.82 -3.23 1.45
H -1.89 0.40 1.08
H -1.55 -1.30 -1.14
H -2.26 0.32 -1.24
H 0.68 -0.40 -1.55
H -0.47 -0.37 -3.75
H -1.06 1.26 -3.40
H 1.87 0.41 -3.52
H 1.05 1.35 -4.75
H 2.37 2.83 -3.26
H 0.66 3.19 -3.19
H 2.34 1.79 -1.07
H 1.57 3.63 0.30
H 1.74 4.46 -1.25
H -0.71 4.15 0.17
H -0.63 4.50 -1.56
H 0.01 1.84 1.24
H 1.07 0.52 0.75
H -2.33 -2.47 4.22
H -1.76 -4.56 5.47

**c1ccc(/N=N/[C@@H]2CC[C@@H]3CCNC[C@H]3CC2)cc1, C16H23N3**

Rotational constants (GHz): 1.325, 0.126, 0.124

42
c1ccc(/N=N/[C@@H]2CC[C@@H]3CCNC[C@H]3CC2)cc1
C -3.45 1.44 5.69
C -4.24 0.87 4.70
C -3.67 0.55 3.47
C -2.32 0.78 3.24
N -1.84 0.41 1.95
N -0.63 0.63 1.76
C -0.18 0.21 0.43
C 0.66 -1.06 0.64
C 1.71 -1.34 -0.42
C 1.27 -1.19 -1.88
C 2.08 -2.15 -2.75
C 1.78 -2.00 -4.24
N 1.95 -0.63 -4.72
C 1.18 0.30 -3.91
C 1.44 0.24 -2.40
C 0.56 1.29 -1.73
C 0.58 1.37 -0.21
C -1.53 1.35 4.24
C -2.10 1.67 5.46
H -3.89 1.69 6.65
H -5.29 0.69 4.88
H -4.26 0.11 2.68
H -1.06 -0.02 -0.17
H -0.03 -1.90 0.72
H 1.16 -0.97 1.61
H 2.58 -0.69 -0.27
H 2.07 -2.36 -0.26
H 0.21 -1.47 -1.97
H 3.15 -1.96 -2.58
H 1.89 -3.18 -2.44
H 0.74 -2.28 -4.43
H 2.41 -2.66 -4.83
H 2.94 -0.38 -4.67
H 1.37 1.31 -4.28
H 0.12 0.09 -4.09
H 2.50 0.51 -2.23
H 0.86 2.27 -2.13
H -0.47 1.14 -2.05
H 1.60 1.42 0.18
H 0.08 2.29 0.10
H -0.48 1.53 4.04
H -1.49 2.11 6.24

**c1ccc(/N=N/[C@@H]2CC[C@@H]3NCC[C@H]3C2)cc1, C14H19N3**

Rotational constants (GHz): 1.667, 0.167, 0.164

36
c1ccc(/N=N/[C@@H]2CC[C@@H]3NCC[C@H]3C2)cc1
C -0.61 1.32 -5.89
C 0.63 0.74 -5.65
C 0.94 0.28 -4.37
C 0.01 0.40 -3.35
N 0.43 -0.10 -2.07
N -0.40 0.06 -1.16
C 0.07 -0.45 0.13
C -0.96 -1.44 0.66
C -0.48 -2.08 1.98
C 0.40 -1.11 2.76
N 0.29 -1.22 4.21
C 0.89 0.02 4.75
C 0.69 1.08 3.65
C -0.04 0.32 2.53
C 0.24 0.75 1.09
C -1.24 0.98 -3.59
C -1.54 1.44 -4.86
H -0.85 1.68 -6.88
H 1.35 0.64 -6.44
H 1.89 -0.17 -4.15
H 1.03 -0.95 -0.03
H -1.15 -2.21 -0.09
H -1.90 -0.91 0.82
H 0.07 -3.00 1.77
H -1.34 -2.35 2.60
H 1.44 -1.20 2.42
H 0.75 -2.04 4.57
H 0.40 0.29 5.68
H 1.96 -0.10 4.96
H 1.65 1.44 3.29
H 0.13 1.94 4.00
H -1.11 0.36 2.72
H 1.25 1.14 0.99
H -0.44 1.54 0.78
H -1.95 1.06 -2.78
H -2.51 1.88 -5.06

**c1ccc(/N=N/[C@@H]2CC[C@H]3NCC[C@H]3C2)cc1, C14H19N3**

Rotational constants (GHz): 1.722, 0.170, 0.170

36
c1ccc(/N=N/[C@@H]2CC[C@H]3NCC[C@H]3C2)cc1
C 5.00 -2.98 -1.55
C 4.84 -2.04 -0.53
C 3.60 -1.47 -0.29
C 2.51 -1.85 -1.07
N 1.18 -1.34 -0.90
N 1.12 -0.31 -0.20
C -0.25 0.19 -0.04
C -0.37 1.51 -0.80
C -1.77 2.08 -0.62
C -2.09 2.35 0.84
N -3.52 2.63 1.00
C -4.18 1.32 1.12
C -3.10 0.28 1.48
C -1.83 1.11 1.72
C -0.51 0.40 1.44
C 2.66 -2.79 -2.08
C 3.91 -3.35 -2.33
H 5.97 -3.41 -1.73
H 5.69 -1.76 0.08
H 3.46 -0.74 0.50
H -0.94 -0.54 -0.47
H -0.14 1.35 -1.85
H 0.38 2.20 -0.41
H -2.50 1.37 -1.03
H -1.89 3.01 -1.19
H -1.50 3.21 1.18
H -3.64 3.13 1.87
H -4.97 1.37 1.86
H -4.65 1.07 0.17
H -3.36 -0.31 2.36
H -2.95 -0.43 0.66
H -1.83 1.44 2.76
H -0.47 -0.56 1.97
H 0.32 1.01 1.83
H 1.79 -3.07 -2.66
H 4.03 -4.08 -3.12

**c1ccc(/N=N/C2CCCC2)cc1, C11H14N2**

Rotational constants (GHz): 2.522, 0.340, 0.324

27
c1ccc(/N=N/C2CCCC2)cc1
C 2.97 2.26 -2.71
C 3.11 1.54 -1.52
C 2.01 0.95 -0.92
C 0.76 1.08 -1.52
N -0.45 0.51 -0.99
N -0.30 -0.13 0.06
C -1.55 -0.71 0.56
C -1.33 -2.21 0.78
C -0.92 -2.34 2.24
C -1.84 -1.33 2.93
C -1.83 -0.13 1.97
C 0.61 1.80 -2.70
C 1.72 2.39 -3.29
H 3.84 2.71 -3.17
H 4.09 1.43 -1.06
H 2.10 0.38 -0.00
H -2.34 -0.49 -0.15
H -2.27 -2.73 0.61
H -0.60 -2.61 0.08
H -1.02 -3.35 2.63
H 0.12 -2.03 2.36
H -2.84 -1.75 3.00
H -1.52 -1.07 3.93
H -1.02 0.55 2.24
H -2.75 0.44 1.99
H -0.38 1.88 -3.14
H 1.61 2.95 -4.21